**Conformers of C1C[C@H]2NC[C@H]2CN1, calculated (gas phase, atoms numbered as in the SMILES, hydrogens last, from a machine-learned potential, ±0.004 eV)**

{"conformer": "1", "shape": "differs in other angles", "delta_e_ev": 0.000}
{"conformer": "2", "shape": "differs in other angles", "delta_e_ev": 0.049}
{"conformer": "3", "shape": "differs in other angles", "delta_e_ev": 0.063}
{"conformer": "4", "shape": "differs in other angles", "delta_e_ev": 0.101}